Calculated bonds broken and formed (isolated molecules, 298.15 K, bond dissociation enthalpies in kJ/mol, from a machine-learned potential, ±2 kJ/mol)

OCc1nc2ccc(O)cc2[nH]1 + hydrogen chloride, Cl -> OCc1nc2cc(Cl)c(O)cc2[nH]1 + hydrogen, [H][H]; broken C-H in OCc1nc2ccc(O)cc2[nH]1 475.1, Cl-H in hydrogen chloride, Cl 431.1; formed C-Cl in OCc1nc2cc(Cl)c(O)cc2[nH]1 413.1, H-H in hydrogen, [H][H] 435.4; ΔH 906.2 - 848.5 = 57.7 kJ/mol

Oc1ccc2nc(Br)[nH]c2c1 + hydrogen chloride, Cl -> Oc1ccc2nc(Cl)[nH]c2c1 + hydrogen bromide, Br; broken C-Br in Oc1ccc2nc(Br)[nH]c2c1 349.4, Cl-H in hydrogen chloride, Cl 431.1; formed C-Cl in Oc1ccc2nc(Cl)[nH]c2c1 413.0, Br-H in hydrogen bromide, Br 364.7; ΔH 780.5 - 777.7 = 2.8 kJ/mol